**Enthalpies of isomers, computed (isolated molecules, 298.15 K)**

C9H13NOS (±0.2 kcal/mol):

| isomer | relative enthalpy (kcal/mol) |
| --- | --- |
| C=C[C@H](C#N)C[C@H](C=C)[S@](C)=O | 1.2 |
| C=C[C@H](C#N)C[C@@H](C=C)[S@@](C)=O | 0.0 |
| C=C[C@H](C#N)C[C@H](C=C)[S@@](C)=O | 0.5 |
| C=C[C@H](C#N)C[C@@H](C=C)[S@](C)=O | 0.7 |

C8H9N3O3 (±0.2 kcal/mol):

| isomer | relative enthalpy (kcal/mol) |
| --- | --- |
| CC(=O)N[C@H]1C(=O)NC(=O)[C@@H]1CC#N | 0.0 |
| CC(=O)N[C@H]1C(=O)NC(=O)[C@H]1CC#N | 0.5 |

C5H5NO2 (±0.18 kcal/mol):

| isomer | relative enthalpy (kcal/mol) |
| --- | --- |
| N#C[C@H](C=O)/C=C\O | 0.0 |
| N#C[C@H](C=O)/C=C/O | 2.0 |

C16H12F3N3O (±1 kcal/mol):

| isomer | relative enthalpy (kcal/mol) |
| --- | --- |
| N#CN(O/C=C\c1ccccc1)c1cc(N)cc(C(F)(F)F)c1 | 65.5 |
| C/C(=C/c1ncn[nH]1)c1cccc2c(O)cc(C(F)(F)F)cc12 | 0.0 |

C7H8BClO3 (±0.5 kcal/mol):

| isomer | relative enthalpy (kcal/mol) |
| --- | --- |
| Cc1cc(Cl)c(O)c(B(O)O)c1 | 16.6 |
| OB(O)OCc1ccc(Cl)cc1 | 0.0 |
| OB(O)[C@H](Cl)Oc1ccccc1 | 32.8 |
| COc1cc(B(O)O)ccc1Cl | 35.1 |

C9H8BrNO (±0.5 kcal/mol):

| isomer | relative enthalpy (kcal/mol) |
| --- | --- |
| OCc1cc2cccc(Br)c2[nH]1 | 0.0 |
| COc1cccc2cc(Br)[nH]c12 | 11.3 |
| OCc1cccc2cc(Br)[nH]c12 | 2.4 |
| COc1cc2cccc(Br)c2[nH]1 | 7.3 |

C12H21N7O2 (±0.9 kcal/mol):

| isomer | relative enthalpy (kcal/mol) |
| --- | --- |
| NCN[C@H]1CC[C@H]2CNCC[C@]2(C(=O)c2nn[nH]n2)OC1 | 23.1 |
| CCOc1nnc(O[C@H](CN(C)C)NC)c([C@H](N)C#N)n1 | 23.7 |
| CC(=O)NCC(=O)c1cnn(CN[C@H]2CN[C@@H](NN)C2)c1 | 0.0 |
| N#Cc1nnn([C@H](CO)NCC2(CCO)CCNCC2)n1 | 23.7 |

C7H10BrNO3 (±0.5 kcal/mol):

| isomer | relative enthalpy (kcal/mol) |
| --- | --- |
| O=CN1C[C@H](C(=O)O)CC[C@H]1Br | 0.0 |
| COC(=O)[C@H]1CCN(Br)C(=O)C1 | 31.5 |
| COC(=O)N1CC[C@H](Br)CC1=O | 9.5 |
| CC(=O)O[C@H]1CCN(Br)C(=O)C1 | 26.0 |
| CC(=O)ON1CC[C@H](Br)CC1=O | 38.9 |